## Conformers, computed (gas phase, atoms numbered as in the SMILES, hydrogens last, from a machine-learned potential, ±0.4 kJ/mol)

### C[S@](=O)[C@@H](O)/C=C/c1ccc(F)cc1

{"conformer": "1", "shape": "C1-S2-C4-O5 76°; S2-C4-O5-H19 31°; S2-C4-C6-C7 -114°; C6-C7-C8-C9 166°; hydrogen bond O5-H···O3 1.92 Å", "relative_energy_kj_per_mol": 0.0}
{"conformer": "2", "shape": "C1-S2-C4-O5 153°; S2-C4-O5-H19 -40°; S2-C4-C6-C7 108°; C6-C7-C8-C9 -170°; hydrogen bond O5-H···O3 2.08 Å", "relative_energy_kj_per_mol": 1.9}
{"conformer": "3", "shape": "C1-S2-C4-O5 160°; S2-C4-O5-H19 -45°; S2-C4-C6-C7 -105°; C6-C7-C8-C9 -8°; hydrogen bond O5-H···O3 2.18 Å", "relative_energy_kj_per_mol": 5.3}
{"conformer": "4", "shape": "C1-S2-C4-O5 161°; S2-C4-O5-H19 -45°; S2-C4-C6-C7 -102°; C6-C7-C8-C9 -165°; hydrogen bond O5-H···O3 2.19 Å", "relative_energy_kj_per_mol": 5.4}

### C[S@](=O)[C@@H](O)/C=C\c1ccc(F)cc1

{"conformer": "1", "shape": "C1-S2-C4-O5 70°; S2-C4-O5-H19 38°; S2-C4-C6-C7 143°; C6-C7-C8-C9 -143°; hydrogen bond O5-H···O3 2.03 Å", "relative_energy_kj_per_mol": 0.0}
{"conformer": "2", "shape": "C1-S2-C4-O5 74°; S2-C4-O5-H19 34°; S2-C4-C6-C7 102°; C6-C7-C8-C9 -45°; hydrogen bond O5-H···O3 1.96 Å", "relative_energy_kj_per_mol": 0.1}
{"conformer": "3", "shape": "C1-S2-C4-O5 154°; S2-C4-O5-H19 -41°; S2-C4-C6-C7 104°; C6-C7-C8-C9 -132°; hydrogen bond O5-H···O3 2.10 Å", "relative_energy_kj_per_mol": 1.0}
{"conformer": "4", "shape": "C1-S2-C4-O5 76°; S2-C4-O5-H19 32°; S2-C4-C6-C7 83°; C6-C7-C8-C9 -113°; hydrogen bond O5-H···O3 1.93 Å", "relative_energy_kj_per_mol": 5.8}

### C[S@](=O)[C@H](O)/C=C/c1ccc([N+](=O)[O-])cc1

{"conformer": "1", "shape": "C1-S2-C4-O5 70°; S2-C4-O5-H21 36°; S2-C4-C6-C7 117°; C6-C7-C8-C9 -175°; C10-C11-N12-O13 0°; hydrogen bond O5-H···O3 2.01 Å", "relative_energy_kj_per_mol": 0.0}
{"conformer": "2", "shape": "C1-S2-C4-O5 71°; S2-C4-O5-H21 36°; S2-C4-C6-C7 -92°; C6-C7-C8-C9 8°; C10-C11-N12-O13 -1°; hydrogen bond O5-H···O3 2.00 Å", "relative_energy_kj_per_mol": 2.4}
{"conformer": "3", "shape": "C1-S2-C4-O5 166°; S2-C4-O5-H21 -46°; S2-C4-C6-C7 -119°; C6-C7-C8-C9 -167°; C10-C11-N12-O13 1°; hydrogen bond O5-H···O3 2.21 Å", "relative_energy_kj_per_mol": 15.2}

### C[S@](=O)[C@@H](O)/C=C/c1ccc([N+](=O)[O-])cc1

{"conformer": "1", "shape": "C1-S2-C4-O5 75°; S2-C4-O5-H21 31°; S2-C4-C6-C7 -114°; C6-C7-C8-C9 -12°; C10-C11-N12-O13 1°; hydrogen bond O5-H···O3 1.92 Å", "relative_energy_kj_per_mol": 0.0}
{"conformer": "2", "shape": "C1-S2-C4-O5 153°; S2-C4-O5-H21 -40°; S2-C4-C6-C7 107°; C6-C7-C8-C9 15°; C10-C11-N12-O13 -1°; hydrogen bond O5-H···O3 2.07 Å", "relative_energy_kj_per_mol": 4.1}
{"conformer": "3", "shape": "C1-S2-C4-O5 159°; S2-C4-O5-H21 -45°; S2-C4-C6-C7 -105°; C6-C7-C8-C9 -169°; C10-C11-N12-O13 180°; hydrogen bond O5-H···O3 2.17 Å", "relative_energy_kj_per_mol": 6.0}

### C[S@](=O)[C@@H](O)/C=C\c1ccc([N+](=O)[O-])cc1

{"conformer": "1", "shape": "C1-S2-C4-O5 72°; S2-C4-O5-H21 37°; S2-C4-C6-C7 144°; C6-C7-C8-C9 -143°; C10-C11-N12-O13 -2°; hydrogen bond O5-H···O3 2.01 Å", "relative_energy_kj_per_mol": 0.0}
{"conformer": "2", "shape": "C1-S2-C4-O5 154°; S2-C4-O5-H21 -41°; S2-C4-C6-C7 109°; C6-C7-C8-C9 -133°; C10-C11-N12-O13 2°; hydrogen bond O5-H···O3 2.10 Å", "relative_energy_kj_per_mol": 2.2}
{"conformer": "3", "shape": "C1-S2-C4-O5 155°; S2-C4-O5-H21 -41°; S2-C4-C6-C7 112°; C6-C7-C8-C9 -133°; C10-C11-N12-O13 -2°; hydrogen bond O5-H···O3 2.11 Å", "relative_energy_kj_per_mol": 2.2}
{"conformer": "4", "shape": "C1-S2-C4-O5 70°; S2-C4-O5-H21 39°; S2-C4-C6-C7 -106°; C6-C7-C8-C9 -124°; C10-C11-N12-O13 1°; hydrogen bond O5-H···O3 2.07 Å", "relative_energy_kj_per_mol": 5.3}
{"conformer": "5", "shape": "C1-S2-C4-O5 76°; S2-C4-O5-H21 31°; S2-C4-C6-C7 89°; C6-C7-C8-C9 -110°; C10-C11-N12-O13 1°; hydrogen bond O5-H···O3 1.93 Å", "relative_energy_kj_per_mol": 6.1}

### C[S@](=O)[C@H](O)/C=C/c1ccco1

{"conformer": "1", "shape": "C1-S2-C4-O5 71°; S2-C4-O5-H17 36°; S2-C4-C6-C7 -93°; C6-C7-C8-C9 179°; hydrogen bond O5-H···O3 2.01 Å", "relative_energy_kj_per_mol": 0.0}
{"conformer": "2", "shape": "C1-S2-C4-O5 70°; S2-C4-O5-H17 37°; S2-C4-C6-C7 116°; C6-C7-C8-C9 0°; hydrogen bond O5-H···O3 2.01 Å", "relative_energy_kj_per_mol": 4.5}
{"conformer": "3", "shape": "C1-S2-C4-O5 72°; S2-C4-O5-H17 35°; S2-C4-C6-C7 -93°; C6-C7-C8-C9 -2°; hydrogen bond O5-H···O3 2.00 Å", "relative_energy_kj_per_mol": 5.9}
{"conformer": "4", "shape": "C1-S2-C4-O5 165°; S2-C4-O5-H17 -48°; S2-C4-C6-C7 -120°; C6-C7-C8-C9 178°; hydrogen bond O5-H···O3 2.21 Å", "relative_energy_kj_per_mol": 13.9}